# Geometry and vibrations (calculated, gas phase, Å, at the energy minimum)

## CCCN1C[C@H](C)C[C@H]1C(=O)N[C@@H]1CCNc2nnncc2N1, C15H25N7O

48
CCCN1C[C@H](C)C[C@H]1C(=O)N[C@@H]1CCNc2nnncc2N1
H 2.9628 -1.1519 -0.3693
H 1.7406 -2.3102 2.9691
H 2.8602 -0.9865 2.6762
C 2.3335 1.0547 -2.5652
C 0.1976 -1.6387 -0.9446
C -1.2725 -1.2488 -0.8344
C -2.7908 0.5890 -0.3382
H 1.3469 -3.1597 0.0817
C -2.7637 2.1060 -0.2736
H 3.3005 2.2295 -4.1104
C -2.0060 -1.2183 2.6383
C 0.6502 -2.3590 0.3373
H -0.6853 2.4169 0.2390
H 0.2806 -2.2978 -1.8132
H -0.6560 0.6337 -0.7375
H 1.8728 1.3564 -4.6601
N 1.0730 -0.4591 -1.0665
H 3.0403 -2.5016 1.7833
C -1.6797 2.6975 0.6094
H 0.6730 -0.5859 1.5525
C -2.2985 -0.0448 1.9658
C 2.1022 -0.5542 -0.0271
H -3.5442 0.2802 -1.0614
H 2.4653 0.4345 0.2518
H 0.7300 -0.2621 -3.0970
H 2.2411 -1.0899 -2.7113
C 2.3147 -1.7992 2.1974
H -3.5297 -0.9549 0.7267
N -1.5034 0.0814 -0.7728
C 1.3981 -1.2761 1.1102
H -2.4537 -2.1534 2.3234
C 1.5830 -0.2567 -2.4137
N -0.8259 0.9673 3.5390
O -2.1593 -2.0891 -0.7573
N -1.8219 2.3694 2.0232
N -3.2192 -0.0115 0.9252
H -2.6157 2.4858 -1.2860
H -1.7418 3.7819 0.5395
H 3.2184 1.0477 -1.9269
H -1.2770 2.9865 2.6105
C 2.7457 1.2987 -4.0096
N -1.1880 -1.2920 3.6924
C -1.6371 1.0791 2.4800
H -3.7386 2.4387 0.0790
H 3.3797 0.4912 -4.3763
H -0.1836 -2.8003 0.8788
N -0.6133 -0.1920 4.1339
H 1.6948 1.8674 -2.2112

Vibrational wavenumbers, cm⁻¹: 23, 36, 41, 59, 66, 80, 87, 109, 125, 146, 162, 179, 198, 230, 238, 245, 259, 280, 295, 320, 329, 347, 359, 386, 417, 440, 454, 479, 494, 528, 549, 581, 608, 615, 641, 665, 686, 742, 761, 764, 782, 789, 806, 817, 841, 874, 888, 900, 910, 918, 930, 941, 956, 968, 975, 991, 999, 1020, 1051, 1057, 1065, 1079, 1094, 1127, 1134, 1142, 1150, 1155, 1158, 1168, 1183, 1211, 1216, 1222, 1243, 1268, 1271, 1278, 1291, 1293, 1304, 1323, 1329, 1334, 1340, 1346, 1355, 1364, 1370, 1388, 1402, 1408, 1414, 1420, 1421, 1422, 1427, 1471, 1495, 1500, 1502, 1504, 1508, 1508, 1509, 1518, 1518, 1525, 1535, 1541, 1608, 1635, 1728, 2930, 2936, 2976, 3029, 3031, 3034, 3036, 3038, 3047, 3055, 3055, 3078, 3085, 3090, 3100, 3105, 3111, 3118, 3119, 3121, 3125, 3172, 3523, 3525, 3549
Zero-point energy: 11.292 eV
Entropy at 298.15 K (vibrations below 60 cm^-1 counted as 60): 634.5 J/(mol K)
Rotational constants (GHz): 0.353, 0.219, 0.187

## CCCNC(=O)O[C@H](NS(=O)(=O)c1nnsn1)Oc1ncno1, C8H11N7O6S2

34
CCCNC(=O)O[C@H](NS(=O)(=O)c1nnsn1)Oc1ncno1
C -1.2726 -2.1892 -1.0551
N -1.1650 0.9081 2.6658
O 0.9545 -0.8433 1.4744
N -1.4867 -0.0018 3.5296
C -3.0281 -0.4745 -0.3859
H -2.7076 0.2114 -1.1710
C -2.7462 -1.9157 -0.7838
O 0.2528 0.0045 -0.5071
H -3.0946 -2.5939 -0.0015
H -2.5089 -0.2044 0.5334
O 2.5482 1.2656 -3.4308
N 0.7028 0.9830 4.0080
S -0.2665 -0.1453 4.6347
C 3.6780 -0.4525 -2.9005
H 1.9566 0.8520 0.3042
H -0.6120 2.2956 0.1212
C 0.0618 1.4293 2.9559
H -0.4598 -2.7375 0.8377
C 0.3087 -0.9650 0.4569
N 2.9274 -0.1727 -1.7844
C 1.0688 1.1225 -0.2599
H -0.8952 -1.5191 -1.8231
H -3.3022 -2.1708 -1.6881
S 0.7326 2.6784 1.8840
H 4.3672 -1.2770 -2.9581
N 3.5108 0.3457 -3.9126
H -4.0927 -0.3213 -0.2195
N -0.4373 -2.0293 0.1252
C 2.2864 0.8743 -2.1943
N 0.3506 2.1550 0.3939
H -1.1388 -3.2088 -1.4152
O -0.0427 3.8459 2.1000
O 1.4083 1.6193 -1.5456
O 2.1414 2.6315 2.0116

Vibrational wavenumbers, cm⁻¹: 16, 22, 31, 35, 55, 57, 68, 72, 98, 119, 128, 152, 158, 184, 194, 239, 254, 271, 290, 308, 325, 350, 378, 387, 421, 460, 486, 501, 524, 542, 560, 577, 620, 635, 644, 650, 682, 735, 764, 768, 792, 800, 813, 864, 868, 900, 917, 925, 933, 966, 971, 1000, 1032, 1044, 1070, 1096, 1116, 1128, 1178, 1188, 1191, 1214, 1223, 1271, 1288, 1291, 1312, 1341, 1364, 1380, 1395, 1399, 1419, 1433, 1446, 1452, 1484, 1494, 1500, 1509, 1516, 1519, 1566, 1642, 1799, 3034, 3038, 3066, 3077, 3114, 3124, 3136, 3157, 3272, 3586, 3645
Zero-point energy: 6.451 eV
Entropy at 298.15 K (vibrations below 60 cm^-1 counted as 60): 652.4 J/(mol K)
Rotational constants (GHz): 0.314, 0.176, 0.138

## CCCN[C@]1(OC(F)(F)F)N[C@H](NO)CCCCS1, C10H20F3N3O2S

39
CCCN[C@]1(OC(F)(F)F)N[C@H](NO)CCCCS1
H 2.5038 -4.4643 -2.6900
C -0.2158 -0.3516 0.4884
H 1.8205 -2.0582 -2.5301
F -1.9174 -2.4859 -0.1777
O -3.6901 1.6509 0.1738
H 1.1993 3.1129 1.7300
C 1.1852 -2.1355 -0.4903
C -1.9960 -1.9514 1.0494
H 2.9746 1.3720 1.0131
H 1.9748 1.0389 -0.3901
H -0.7960 0.9983 -0.8419
H 1.9645 -4.7332 -1.0354
H -0.4168 -1.1692 -1.3155
H -1.8500 3.3123 -0.4435
H 2.3042 3.4800 0.4267
H 2.1328 -1.8123 -0.0616
S 1.1094 0.1723 1.6506
C 2.3586 -3.9856 -1.7235
H -3.3813 0.8468 -0.2689
F -3.1110 -1.2083 1.0618
C 1.4161 -2.7970 -1.8358
H -0.9258 1.6097 1.8874
C -1.4742 1.7522 0.9547
O -0.9023 -1.2781 1.4216
H 0.3899 2.6252 -1.1577
F -2.1782 -2.9427 1.9096
H -3.0716 0.9330 1.8849
N -2.8756 1.7612 1.3336
H 0.4561 -3.1254 -2.2434
H 3.3350 -3.6734 -1.3539
H -1.2603 3.8470 1.1131
C 1.9523 1.4097 0.6364
C 0.2915 3.2145 -0.2401
C -1.1172 3.0959 0.3360
C 1.4502 2.8557 0.6984
N 0.3306 -0.9630 -0.6648
H 0.7444 -2.8574 0.2050
H 0.4128 4.2514 -0.5565
N -1.1270 0.6523 0.0464

Vibrational wavenumbers, cm⁻¹: 17, 36, 59, 61, 75, 89, 107, 121, 148, 164, 181, 189, 212, 233, 239, 263, 274, 286, 309, 334, 353, 361, 418, 444, 454, 462, 482, 495, 535, 588, 597, 633, 654, 674, 705, 725, 753, 762, 778, 795, 817, 849, 868, 897, 905, 924, 934, 974, 985, 1013, 1036, 1064, 1084, 1105, 1117, 1125, 1136, 1156, 1168, 1181, 1190, 1218, 1224, 1245, 1262, 1272, 1287, 1291, 1293, 1322, 1336, 1340, 1353, 1377, 1380, 1397, 1409, 1412, 1414, 1421, 1459, 1485, 1490, 1496, 1501, 1506, 1508, 1511, 1514, 1524, 1535, 3013, 3016, 3027, 3028, 3040, 3044, 3052, 3068, 3069, 3071, 3076, 3095, 3099, 3104, 3115, 3123, 3500, 3531, 3574, 3681
Zero-point energy: 8.784 eV
Entropy at 298.15 K (vibrations below 60 cm^-1 counted as 60): 607.4 J/(mol K)
Rotational constants (GHz): 0.394, 0.299, 0.206

## CCCN[C@H]1[C@@H](C)C[C@H](B(O)OC(=O)O)C[C@@]1(C)CCO, C14H28BNO5

49
CCCN[C@H]1[C@@H](C)C[C@H](B(O)OC(=O)O)C[C@@]1(C)CCO
C -0.9275 0.0753 1.6896
H 1.0069 3.2658 -1.6762
H 3.3134 1.2870 -1.5949
O -3.5679 -1.5681 -0.3330
H 0.1450 -2.3764 1.1236
H 0.1413 1.7225 -0.1154
C 0.1865 0.6930 -0.4923
H -3.9260 -3.9694 3.6198
H -1.9961 -1.1698 -2.4229
H 2.3970 -0.3554 0.9052
H 3.9983 3.6650 -2.2100
H -0.2377 -1.1701 -2.4705
O -4.5827 -2.6951 1.8581
H 1.8176 -2.3396 3.7288
H 1.8332 -0.2991 -1.2021
H -0.8010 1.0738 2.1145
H -0.9695 -0.6420 2.5094
H -2.0826 1.2153 -3.0831
C -1.1685 1.4024 -2.5185
H -0.9100 -3.0027 -1.0519
O 1.6886 -2.0033 2.8408
H 1.8605 2.6191 -3.0596
H 3.1199 4.3149 -0.8294
C -1.1016 -1.0071 -1.8192
H 0.9008 -0.2192 3.5500
H -1.9504 0.6084 -0.7149
C -3.4588 -3.0974 2.0576
C -1.0727 0.4421 -1.3432
H -4.3071 -1.7827 0.2560
C 0.1475 -1.7122 0.2623
H 2.6486 -0.2288 3.3091
C -1.0606 -1.9912 -0.6477
H 2.5379 1.9638 -0.1719
C 2.3615 1.6656 -1.2150
H -0.3160 1.2750 -3.1835
H -1.8951 0.0643 1.1919
B -2.4228 -2.1067 0.1169
H 2.7495 4.8822 -2.4547
N 1.3828 0.5926 -1.3378
C 0.2322 -0.2533 0.7448
C 1.9795 2.9021 -2.0130
H -1.1881 2.4408 -2.1835
O -3.1187 -3.8401 3.1102
C 1.6986 -0.5813 2.8965
C 1.5525 -0.0044 1.5018
C 3.0190 4.0043 -1.8700
H 1.0615 -1.9503 -0.2922
H 1.6746 1.0774 1.6141
O -2.3933 -2.8869 1.3056

Vibrational wavenumbers, cm⁻¹: 22, 30, 41, 46, 56, 76, 88, 99, 105, 132, 142, 156, 183, 213, 225, 235, 241, 247, 258, 274, 278, 297, 307, 323, 338, 357, 377, 394, 427, 442, 455, 467, 489, 534, 561, 590, 593, 622, 666, 680, 735, 756, 781, 795, 800, 833, 858, 867, 886, 888, 895, 904, 921, 956, 963, 979, 1001, 1005, 1017, 1030, 1058, 1073, 1083, 1101, 1108, 1119, 1132, 1138, 1154, 1166, 1170, 1186, 1198, 1211, 1241, 1245, 1263, 1265, 1281, 1289, 1294, 1312, 1325, 1337, 1339, 1350, 1352, 1368, 1372, 1384, 1391, 1402, 1407, 1410, 1416, 1417, 1443, 1451, 1460, 1471, 1485, 1490, 1495, 1498, 1501, 1505, 1508, 1511, 1518, 1520, 1521, 1541, 1784, 2962, 2974, 2993, 3006, 3012, 3022, 3023, 3028, 3029, 3032, 3043, 3045, 3052, 3052, 3076, 3078, 3083, 3098, 3099, 3108, 3116, 3121, 3122, 3126, 3569, 3676, 3809, 3852
Zero-point energy: 11.729 eV
Entropy at 298.15 K (vibrations below 60 cm^-1 counted as 60): 665.6 J/(mol K)
Rotational constants (GHz): 0.491, 0.178, 0.143

## CCCN[C@H]1[C@@H](C)C[C@@H](B(O)OC(=O)O)C[C@]1(C)CCO, C14H28BNO5

49
CCCN[C@H]1[C@@H](C)C[C@@H](B(O)OC(=O)O)C[C@]1(C)CCO
C 1.8050 1.1653 2.9999
H -4.4105 -2.0080 0.0043
H 0.6331 0.0224 -1.8871
N 1.2061 -0.3189 -1.1269
B -3.2731 -0.4989 0.3186
H 1.7775 1.3489 4.0771
H -1.1465 -1.5311 1.8373
H -7.1845 0.8544 -0.6131
O -6.3030 1.1682 -0.3834
H -2.1183 1.8438 -0.6566
H 2.6974 0.5718 2.7845
H -0.0998 2.2116 0.7186
H 2.6326 2.8889 2.6062
O -4.3168 0.4388 0.0838
H 1.5386 -2.1388 0.5096
H 0.3214 -0.3024 3.3817
H 3.0100 -3.1250 -1.8056
H -0.7373 -1.6151 0.1367
H -0.2689 1.1495 2.6094
C 1.5350 -1.5400 1.4184
H 1.2211 -2.1747 2.2496
C -1.4015 1.0362 -0.4931
C 0.4329 2.5773 -1.2992
O -3.4897 -1.8192 0.2407
C 0.5445 0.4231 2.5939
H -1.3674 0.4606 -1.4261
C 1.0023 0.5174 0.0653
H 0.5200 2.0774 -2.2661
C -0.8234 -0.9296 0.9831
H 1.4043 3.0083 -1.0551
O 1.8591 2.4109 2.3036
H -2.0341 0.7784 1.5244
H 2.0745 -0.8358 -3.6146
C -0.0241 1.6271 -0.1998
H 2.5585 -1.2146 1.6128
H 3.1953 -0.7935 -0.7848
H 1.3315 -2.7871 -2.2134
C -5.5496 0.0800 -0.2329
H 3.7396 -1.1699 -3.1961
C 2.5862 -0.3703 -1.5877
O -5.9657 -1.0473 -0.3732
H 1.9499 1.0053 0.3162
C 2.3563 -2.6992 -2.5680
C -1.8801 0.1276 0.6541
C 2.7151 -1.2424 -2.8260
H 2.4620 -3.2973 -3.4722
C 0.5750 -0.3603 1.2666
H -0.2798 3.3937 -1.4196
H 2.9892 0.6323 -1.7958

Vibrational wavenumbers, cm⁻¹: 12, 29, 42, 46, 51, 69, 76, 83, 106, 127, 130, 153, 173, 190, 203, 218, 225, 234, 249, 256, 265, 288, 313, 318, 336, 345, 354, 395, 423, 433, 448, 480, 508, 522, 542, 592, 599, 617, 649, 715, 718, 780, 794, 799, 836, 844, 858, 867, 880, 894, 896, 916, 932, 966, 975, 982, 992, 1003, 1021, 1028, 1052, 1078, 1081, 1095, 1098, 1118, 1130, 1142, 1152, 1156, 1175, 1199, 1214, 1228, 1240, 1245, 1259, 1268, 1274, 1290, 1305, 1313, 1322, 1336, 1346, 1352, 1370, 1378, 1381, 1384, 1397, 1401, 1402, 1410, 1413, 1422, 1443, 1449, 1455, 1476, 1478, 1482, 1494, 1496, 1499, 1502, 1503, 1511, 1514, 1517, 1523, 1532, 1785, 2945, 2990, 3002, 3011, 3017, 3019, 3022, 3024, 3024, 3031, 3037, 3047, 3051, 3059, 3068, 3069, 3072, 3088, 3092, 3096, 3106, 3107, 3125, 3128, 3526, 3677, 3809, 3852
Zero-point energy: 11.715 eV
Entropy at 298.15 K (vibrations below 60 cm^-1 counted as 60): 676.8 J/(mol K)
Rotational constants (GHz): 0.389, 0.165, 0.145